Calculated electron affinities of radicals (isolated molecules, 298.15 K, machine-learned potential, ±2 kJ/mol):

radical	anion	electron affinity (kJ/mol)
O=C(O)[C]1COC(O)C1	O=C(O)[C-]1COC(O)C1	189.4
[O]C(=O)C1COC(O)C1	O=C([O-])C1COC(O)C1	393.0